# Computed enthalpies of homolysis of ON=Cc1ccccc1 (gas phase, 298.15 K, ±0.5 kcal/mol)

bond  radicals formed       enthalpy of homolysis (kcal/mol)
N-O   [OH] + [N]=Cc1ccccc1  62.8
O-H   [O]N=Cc1ccccc1 + [H]  83.0
C-H   ON=[C]c1ccccc1 + [H]  103.8
C-C   [CH]=NO + [c]1ccccc1  112.1
C-H   ON=Cc1c[c]ccc1 + [H]  112.7
C-H   ON=Cc1cc[c]cc1 + [H]  112.9
C-H   ON=Cc1[c]cccc1 + [H]  113.1